Bond lengths and angles (calculated, isolated molecules, atoms numbered as in the SMILES, hydrogens last)

CC(C)c1cccc(OCC=O)c1:

bond,length (Å)
C1-C2,1.527
C2-C3,1.528
C2-C4,1.511
C4:C5,1.388
C5:C6,1.395
C6:C7,1.382
C7:C8,1.395
C8-O9,1.370
O9-C10,1.408
C10-C11,1.515
C11=O12,1.205
C8:C13,1.389
C13:C4,1.401
C1-H14,1.090
C1-H15,1.089
C1-H16,1.091
C2-H17,1.092
C3-H18,1.090
C3-H19,1.091
C3-H20,1.089
C5-H21,1.082
C6-H22,1.081
C7-H23,1.080
C10-H24,1.090
C10-H25,1.091
C11-H26,1.105
C13-H27,1.080

angle,value (degrees)
C1-C2-C3,110.7
C1-C2-C4,111.7
C3-C2-C4,111.2
C2-C4-C5,121.0
C2-C4-C13,119.9
C5-C4-C13,119.1
C4-C5-C6,120.4
C5-C6-C7,120.6
C6-C7-C8,119.2
C7-C8-O9,115.3
C7-C8-C13,120.5
O9-C8-C13,124.1
C8-O9-C10,116.6
O9-C10-C11,112.0

O=S(=O)(Nc1cncc2ccccc12)[C@H]1CCCN1:

bond,length (Å)
O1=S2,1.427
S2=O3,1.428
S2-N4,1.651
N4-C5,1.416
C5:C6,1.376
C6:N7,1.357
N7:C8,1.311
C8:C9,1.417
C9:C10,1.415
C10:C11,1.370
C11:C12,1.412
C12:C13,1.373
C13:C14,1.418
S2-C15,1.807
C15-C16,1.533
C16-C17,1.528
C17-C18,1.522
C18-N19,1.473
C14:C5,1.424
N19-C15,1.450
C14:C9,1.415
N4-H20,1.009
C6-H21,1.080
C8-H22,1.085
C10-H23,1.082
C11-H24,1.080
C12-H25,1.081
C13-H26,1.081
C15-H27,1.090
C16-H28,1.088
C16-H29,1.090
C17-H30,1.088
C17-H31,1.087
C18-H32,1.088
C18-H33,1.094
N19-H34,1.008

angle,value (degrees)
O1-S2-O3,121.3
O1-S2-N4,108.5
O1-S2-C15,106.8
O3-S2-N4,104.7
O3-S2-C15,109.4
N4-S2-C15,105.0
S2-N4-C5,121.7
N4-C5-C6,120.3
N4-C5-C14,120.4
C6-C5-C14,119.3
C5-C6-N7,123.7
C6-N7-C8,117.8
N7-C8-C9,124.0
C8-C9-C10,121.7

N#CC(=O)COC(F)(F)F:

bond,length (Å)
N1#C2,1.157
C2-C3,1.474
C3=O4,1.201
C3-C5,1.517
C5-O6,1.419
O6-C7,1.349
C7-F8,1.334
C7-F9,1.312
C7-F10,1.338
C5-H11,1.088
C5-H12,1.088

angle,value (degrees)
N1-C2-C3,178.7
C2-C3-O4,121.2
C2-C3-C5,116.7
O4-C3-C5,122.0
C3-C5-O6,113.0
C5-O6-C7,114.5
O6-C7-F8,111.9
O6-C7-F9,108.3
O6-C7-F10,111.8
F8-C7-F9,108.9
F8-C7-F10,106.7
F9-C7-F10,109.2

CN/C=C/c1ccc(CN)cc1C#N:

bond,length (Å)
C1-N2,1.444
N2-C3,1.368
C3=C4,1.349
C4-C5,1.457
C5:C6,1.405
C6:C7,1.382
C7:C8,1.400
C8-C9,1.505
C9-N10,1.462
C8:C11,1.384
C11:C12,1.400
C12-C13,1.434
C13#N14,1.159
C12:C5,1.406
C1-H15,1.086
C1-H16,1.094
C1-H17,1.090
N2-H18,1.003
C3-H19,1.082
C4-H20,1.081
C6-H21,1.081
C7-H22,1.081
C9-H23,1.092
C9-H24,1.095
N10-H25,1.012
N10-H26,1.011
C11-H27,1.082

angle,value (degrees)
C1-N2-C3,120.3
N2-C3-C4,125.4
C3-C4-C5,123.7
C4-C5-C6,123.3
C4-C5-C12,120.2
C6-C5-C12,116.5
C5-C6-C7,121.7
C6-C7-C8,121.2
C7-C8-C9,120.6
C7-C8-C11,118.1
C9-C8-C11,121.3
C8-C9-N10,110.5
C8-C11-C12,120.7
C11-C12-C13,118.5

CN/C=C\c1ccc(CN)cc1C#N:

bond,length (Å)
C1-N2,1.452
N2-C3,1.378
C3=C4,1.349
C4-C5,1.458
C5:C6,1.403
C6:C7,1.387
C7:C8,1.396
C8-C9,1.506
C9-N10,1.461
C8:C11,1.388
C11:C12,1.396
C12-C13,1.434
C13#N14,1.159
C12:C5,1.408
C1-H15,1.088
C1-H16,1.087
C1-H17,1.093
N2-H18,1.008
C3-H19,1.083
C4-H20,1.081
C6-H21,1.081
C7-H22,1.081
C9-H23,1.092
C9-H24,1.095
N10-H25,1.011
N10-H26,1.012
C11-H27,1.082

angle,value (degrees)
C1-N2-C3,117.5
N2-C3-C4,128.4
C3-C4-C5,126.7
C4-C5-C6,123.2
C4-C5-C12,120.3
C6-C5-C12,116.6
C5-C6-C7,121.7
C6-C7-C8,121.1
C7-C8-C9,121.0
C7-C8-C11,118.2
C9-C8-C11,120.8
C8-C9-N10,110.9
C8-C11-C12,120.8
C11-C12-C13,118.5